**Bond dissociation enthalpies, calculated (isolated molecules, 298.15 K, ±2 kJ/mol)**

FC1CCCC1C1CC1

bond	radicals formed	bond dissociation enthalpy (kJ/mol)
C-F	fluorine atom, [F] + [CH]1CCCC1C1CC1	471
C-C	FC1[CH]CCC1 + [CH]1CC1	401
C-H	F[C]1CCCC1C1CC1 + hydrogen atom, [H]	414
C-H	FC1[CH]CCC1C1CC1 + hydrogen atom, [H]	407
C-H	FC1C[CH]CC1C1CC1 + hydrogen atom, [H]	404
C-H	FC1CC[CH]C1C1CC1 + hydrogen atom, [H]	407
C-H	FC1CCC[C]1C1CC1 + hydrogen atom, [H]	389
C-H	FC1CCCC1[C]1CC1 + hydrogen atom, [H]	444
C-H	FC1CCCC1C1[CH]C1 + hydrogen atom, [H]	455

FC1CCCC1Cc1ccccc1

bond	radicals formed	bond dissociation enthalpy (kJ/mol)
C-F	fluorine atom, [F] + [CH]1CCCC1Cc1ccccc1	476
C-C	FC1[CH]CCC1 + benzyl radical, [CH2]c1ccccc1	317
C-C	[CH2]C1CCCC1F + phenyl radical, [c]1ccccc1	434
C-H	F[C]1CCCC1Cc1ccccc1 + hydrogen atom, [H]	414
C-H	FC1[CH]CCC1Cc1ccccc1 + hydrogen atom, [H]	408
C-H	FC1C[CH]CC1Cc1ccccc1 + hydrogen atom, [H]	405
C-H	FC1CC[CH]C1Cc1ccccc1 + hydrogen atom, [H]	406
C-H	FC1CCC[C]1Cc1ccccc1 + hydrogen atom, [H]	400
C-H	FC1CCCC1[CH]c1ccccc1 + hydrogen atom, [H]	375
C-H	FC1CCCC1Cc1[c]cccc1 + hydrogen atom, [H]	472
C-H	FC1CCCC1Cc1c[c]ccc1 + hydrogen atom, [H]	470
C-H	FC1CCCC1Cc1cc[c]cc1 + hydrogen atom, [H]	472

FC1CCCC1F

bond	radicals formed	bond dissociation enthalpy (kJ/mol)
C-F	fluorine atom, [F] + FC1[CH]CCC1	467
C-H	F[C]1CCCC1F + hydrogen atom, [H]	413
C-H	FC1[CH]CCC1F + hydrogen atom, [H]	409
C-H	FC1C[CH]CC1F + hydrogen atom, [H]	408

FC1CCCC1S

bond	radicals formed	bond dissociation enthalpy (kJ/mol)
C-F	fluorine atom, [F] + SC1[CH]CCC1	469
C-S	FC1[CH]CCC1 + sulfanyl radical, [SH]	303
C-H	F[C]1CCCC1S + hydrogen atom, [H]	407
C-H	FC1[CH]CCC1S + hydrogen atom, [H]	409
C-H	FC1C[CH]CC1S + hydrogen atom, [H]	406
C-H	FC1CC[CH]C1S + hydrogen atom, [H]	402
C-H	FC1CCC[C]1S + hydrogen atom, [H]	380
S-H	FC1CCCC1[S] + hydrogen atom, [H]	367

FC1CCCC1c1ccccc1

bond	radicals formed	bond dissociation enthalpy (kJ/mol)
C-F	fluorine atom, [F] + [CH]1CCCC1c1ccccc1	469
C-C	FC1[CH]CCC1 + phenyl radical, [c]1ccccc1	416
C-H	F[C]1CCCC1c1ccccc1 + hydrogen atom, [H]	415
C-H	FC1[CH]CCC1c1ccccc1 + hydrogen atom, [H]	409
C-H	FC1C[CH]CC1c1ccccc1 + hydrogen atom, [H]	406
C-H	FC1CC[CH]C1c1ccccc1 + hydrogen atom, [H]	404
C-H	FC1CCC[C]1c1ccccc1 + hydrogen atom, [H]	353
C-H	FC1CCCC1c1[c]cccc1 + hydrogen atom, [H]	468
C-H	FC1CCCC1c1c[c]ccc1 + hydrogen atom, [H]	471
C-H	FC1CCCC1c1cc[c]cc1 + hydrogen atom, [H]	473

N#CC1CCCC1Br

bond	radicals formed	bond dissociation enthalpy (kJ/mol)
C-C	[C]#N + BrC1[CH]CCC1	473
C-Br	N#CC1[CH]CCC1 + bromine atom, [Br]	287
C-H	N#C[C]1CCCC1Br + hydrogen atom, [H]	365
C-H	N#CC1[CH]CCC1Br + hydrogen atom, [H]	411
C-H	N#CC1C[CH]CC1Br + hydrogen atom, [H]	407
C-H	N#CC1CC[CH]C1Br + hydrogen atom, [H]	394
C-H	N#CC1CCC[C]1Br + hydrogen atom, [H]	406

N#CC1CCCC1C(=O)O

bond	radicals formed	bond dissociation enthalpy (kJ/mol)
C-C	[C]#N + O=C(O)C1[CH]CCC1	492
C-C	N#CC1[CH]CCC1 + O=[C]O	376
C-O	N#CC1CCCC1[C]=O + hydroxyl radical, [OH]	459
C-H	N#C[C]1CCCC1C(=O)O + hydrogen atom, [H]	374
C-H	N#CC1[CH]CCC1C(=O)O + hydrogen atom, [H]	411
C-H	N#CC1C[CH]CC1C(=O)O + hydrogen atom, [H]	407
C-H	N#CC1CC[CH]C1C(=O)O + hydrogen atom, [H]	406
C-H	N#CC1CCC[C]1C(=O)O + hydrogen atom, [H]	382
O-H	N#CC1CCCC1C([O])=O + hydrogen atom, [H]	462

N#CC1CCCC1C(N)=O

bond	radicals formed	bond dissociation enthalpy (kJ/mol)
C-C	[C]#N + NC(=O)C1[CH]CCC1	496
C-C	N#CC1[CH]CCC1 + N[C]=O	358
C-N	N#CC1CCCC1[C]=O + amino radical, [NH2]	420
C-H	N#C[C]1CCCC1C(N)=O + hydrogen atom, [H]	369
C-H	N#CC1[CH]CCC1C(N)=O + hydrogen atom, [H]	410
C-H	N#CC1C[CH]CC1C(N)=O + hydrogen atom, [H]	406
C-H	N#CC1CC[CH]C1C(N)=O + hydrogen atom, [H]	410
C-H	N#CC1CCC[C]1C(N)=O + hydrogen atom, [H]	387
N-H	N#CC1CCCC1C([NH])=O + hydrogen atom, [H]	474